Computed conformers (gas phase, atoms numbered as in the SMILES, hydrogens last, from a machine-learned potential, ±0.1 kcal/mol):

CC(C)(C)CN(C=O)CF:

| conformer | shape | ΔE (kcal/mol) |
| --- | --- | --- |
| 1 | C1-C2-C5-N6 -61°; C2-C5-N6-C7 -99°; C5-N6-C7-O8 8°; C5-N6-C9-F10 74° | 0.00 |
| 2 | C1-C2-C5-N6 49°; C2-C5-N6-C7 -100°; C5-N6-C7-O8 3°; C5-N6-C9-F10 -94° | 0.81 |
| 3 | C1-C2-C5-N6 74°; C2-C5-N6-C7 101°; C5-N6-C7-O8 -180°; C5-N6-C9-F10 93° | 1.91 |

CCO[C@@H]1C[C@@H](O)C[C@@H]1C(F)F:

| conformer | shape | ΔE (kcal/mol) |
| --- | --- | --- |
| 1 | C1-C2-O3-C4 -180°; C2-O3-C4-C5 -81°; C5-C6-O7-H22 177°; C8-C9-C10-F11 179° | 0.00 |
| 2 | C1-C2-O3-C4 178°; C2-O3-C4-C5 -82°; C5-C6-O7-H22 -62°; C8-C9-C10-F11 -179° | 0.58 |
| 3 | C1-C2-O3-C4 -174°; C2-O3-C4-C5 -70°; C5-C6-O7-H22 -65°; C8-C9-C10-F11 -53° | 1.15 |
| 4 | C1-C2-O3-C4 -176°; C2-O3-C4-C5 -69°; C5-C6-O7-H22 -178°; C8-C9-C10-F11 69° | 1.91 |
| 5 | C1-C2-O3-C4 70°; C2-O3-C4-C5 -109°; C5-C6-O7-H22 -64°; C8-C9-C10-F11 66° | 2.53 |

CCO[C@@H]1C[C@@H](O)C[C@H]1C(F)F:

| conformer | shape | ΔE (kcal/mol) |
| --- | --- | --- |
| 1 | C1-C2-O3-C4 176°; C2-O3-C4-C5 -167°; C5-C6-O7-H22 -63°; C8-C9-C10-F11 -64° | 0.00 |
| 2 | C1-C2-O3-C4 -176°; C2-O3-C4-C5 -73°; C5-C6-O7-H22 164°; C8-C9-C10-F11 54° | 0.82 |
| 3 | C1-C2-O3-C4 73°; C2-O3-C4-C5 -170°; C5-C6-O7-H22 -63°; C8-C9-C10-F11 -66° | 1.02 |
| 4 | C1-C2-O3-C4 -177°; C2-O3-C4-C5 -166°; C5-C6-O7-H22 -71°; C8-C9-C10-F11 -176° | 1.19 |
| 5 | C1-C2-O3-C4 -180°; C2-O3-C4-C5 -81°; C5-C6-O7-H22 58°; C8-C9-C10-F11 -178° | 1.76 |

CCO[C@@H]1C[C@H](O)C[C@H]1C(F)F:

| conformer | shape | ΔE (kcal/mol) |
| --- | --- | --- |
| 1 | C1-C2-O3-C4 -178°; C2-O3-C4-C5 -167°; C5-C6-O7-H22 -37°; C8-C9-C10-F11 -57°; hydrogen bond O7-H···O3 2.04 Å | 0.00 |
| 2 | C1-C2-O3-C4 -178°; C2-O3-C4-C5 -71°; C5-C6-O7-H22 -178°; C8-C9-C10-F11 -63° | 1.63 |
| 3 | C1-C2-O3-C4 178°; C2-O3-C4-C5 -165°; C5-C6-O7-H22 -53°; C8-C9-C10-F11 61° | 2.75 |
| 4 | C1-C2-O3-C4 -176°; C2-O3-C4-C5 -70°; C5-C6-O7-H22 170°; C8-C9-C10-F11 57° | 2.84 |
| 5 | C1-C2-O3-C4 -175°; C2-O3-C4-C5 -72°; C5-C6-O7-H22 -56°; C8-C9-C10-F11 -63° | 3.08 |

C#CCCC(=O)OC(=O)Cc1ccc(C)cc1:

| conformer | shape | ΔE (kcal/mol) |
| --- | --- | --- |
| 1 | C2-C3-C4-C5 -178°; C3-C4-C5-O6 123°; C4-C5-O7-C8 163°; C5-O7-C8-O9 141°; O7-C8-C10-C11 -39° | 0.00 |
| 2 | C2-C3-C4-C5 -72°; C3-C4-C5-O6 -1°; C4-C5-O7-C8 -165°; C5-O7-C8-O9 -135°; O7-C8-C10-C11 46° | 0.63 |
| 3 | C2-C3-C4-C5 79°; C3-C4-C5-O6 118°; C4-C5-O7-C8 162°; C5-O7-C8-O9 144°; O7-C8-C10-C11 -40° | 1.37 |
| 4 | C2-C3-C4-C5 -180°; C3-C4-C5-O6 -14°; C4-C5-O7-C8 40°; C5-O7-C8-O9 21°; O7-C8-C10-C11 78° | 1.50 |
| 5 | C2-C3-C4-C5 -179°; C3-C4-C5-O6 134°; C4-C5-O7-C8 -158°; C5-O7-C8-O9 -140°; O7-C8-C10-C11 38° | 1.56 |

O=C(O)C[C@@H]1C=C1c1cccs1:

| conformer | shape | ΔE (kcal/mol) |
| --- | --- | --- |
| 1 | O1-C2-O3-H13 -1°; O1-C2-C4-C5 -4°; C2-C4-C5-C6 149°; C6-C7-C8-C9 179° | 0.00 |
| 2 | O1-C2-O3-H13 1°; O1-C2-C4-C5 -81°; C2-C4-C5-C6 156°; C6-C7-C8-C9 -171° | 1.03 |
| 3 | O1-C2-O3-H13 0°; O1-C2-C4-C5 -2°; C2-C4-C5-C6 -86°; C6-C7-C8-C9 180° | 1.56 |
| 4 | O1-C2-O3-H13 0°; O1-C2-C4-C5 1°; C2-C4-C5-C6 150°; C6-C7-C8-C9 -2° | 1.58 |
| 5 | O1-C2-O3-H13 -1°; O1-C2-C4-C5 102°; C2-C4-C5-C6 -80°; C6-C7-C8-C9 -179° | 1.83 |